Computed positions (Å), relaxed positions (Å), forces (kJ/mol/Å, ±0.9) and work on the way back, half of force times distance (kJ/mol), a distorted molecule. Atoms in the order of the SMILES, hydrogens last

C=CCC(=O)CCC(=O)[S@@](C)=O

atom	x (Å)	y (Å)	z (Å)	x0 (Å)	y0 (Å)	z0 (Å)	Fx (kJ/mol/Å)	Fy (kJ/mol/Å)	Fz (kJ/mol/Å)	work (kJ/mol)
C1	-0.733	-3.201	-1.683	-0.793	-3.243	-1.724	-1056.4	-750.8	-640.3	60.6
C2	0.069	-2.586	-1.039	0.131	-2.662	-0.963	763.3	265.3	968.5	50.4
C3	1.121	-1.622	-1.507	1.111	-1.639	-1.466	125.3	-230.8	-222.5	-3.2
C4	0.944	-0.471	-0.784	0.866	-0.323	-0.757	-155.7	1007.0	587.0	88.5
O5	1.564	0.144	0.245	1.497	-0.004	0.228	-194.5	-423.9	-477.8	41.9
C6	-0.278	0.473	-1.314	-0.241	0.547	-1.309	347.2	145.7	-182.0	11.4
C7	-0.587	1.695	-0.450	-0.523	1.732	-0.408	268.5	-31.5	46.2	9.0
C8	-1.022	1.194	0.857	-1.010	1.274	0.936	116.1	706.9	30.2	30.2
O9	-1.580	0.308	1.255	-1.524	0.219	1.187	-303.5	-652.6	133.8	16.0
S10	-0.875	2.615	2.367	-0.819	2.524	2.293	221.7	-109.5	-196.9	18.5
C11	0.445	1.521	3.007	0.456	1.543	3.105	-233.8	68.8	600.4	28.9
O12	-0.086	3.724	1.746	-0.169	3.724	1.713	-50.0	66.5	22.1	1.7
H13	-1.022	-3.054	-2.772	-0.879	-3.014	-2.778	96.7	9.6	122.2	6.7
H14	-1.589	-4.111	-1.295	-1.484	-3.963	-1.314	281.8	281.8	-54.7	36.2
H15	0.198	-2.917	0.244	0.195	-2.901	0.091	-33.4	116.8	-377.8	29.9
H16	2.182	-1.846	-1.245	2.133	-1.946	-1.246	-62.5	-103.6	-82.1	6.8
H17	0.885	-1.393	-2.615	0.992	-1.515	-2.543	86.0	-41.8	155.2	12.7
H18	0.198	0.875	-2.402	0.056	0.881	-2.306	-168.1	-118.5	250.9	23.6
H19	-1.213	-0.010	-1.365	-1.126	-0.079	-1.438	-77.7	-117.5	-88.6	3.9
H20	0.257	2.376	-0.183	0.353	2.362	-0.259	-9.9	-65.8	-43.3	1.6
H21	-1.259	2.384	-0.896	-1.295	2.381	-0.830	-115.1	23.6	-26.6	1.2
H22	1.264	1.346	2.427	1.280	1.387	2.412	177.5	-16.9	-199.6	2.6
H23	0.833	2.099	4.058	0.776	2.117	3.971	-95.1	-152.2	-273.5	13.2
H24	-0.050	0.550	3.362	0.015	0.596	3.410	71.6	123.3	-51.0	3.9

Sum of the work: 496.1 kJ/mol. Energy above the relaxed shape: 533.9 kJ/mol